# Molecules in contact (calculated, isolated molecules, best geometry found, against the relaxed molecules far apart, ±0.4 kJ/mol)

| pair | interaction energy (kJ/mol) | closest contact |
| --- | --- | --- |
| CS[C@@H]1O[C@@H]1C with Nc1ccccc1 | -26 | S···H 2.78 Å |
| CNC(C)=O with C1CO1 | -28 | H···O 1.92 Å |
| C1=CC1 with COC=O | -12 | H···O 2.56 Å |